Bond lengths and angles of O=C[C@@H](Cl)[C@H](c1[nH]cc2ccccc12)C1CCCCC1 (computed, gas phase, atoms numbered as in the SMILES, hydrogens last):

| bond | length (Å) |
| --- | --- |
| O1=C2 | 1.200 |
| C2-C3 | 1.517 |
| C3-Cl4 | 1.780 |
| C3-C5 | 1.538 |
| C5-C6 | 1.495 |
| C6:N7 | 1.368 |
| N7:C8 | 1.364 |
| C8:C9 | 1.387 |
| C9:C10 | 1.420 |
| C10:C11 | 1.366 |
| C11:C12 | 1.429 |
| C12:C13 | 1.367 |
| C13:C14 | 1.421 |
| C5-C15 | 1.539 |
| C15-C16 | 1.528 |
| C16-C17 | 1.526 |
| C17-C18 | 1.523 |
| C18-C19 | 1.524 |
| C19-C20 | 1.524 |
| C14:C6 | 1.392 |
| C20-C15 | 1.529 |
| C14:C9 | 1.439 |
| C2-H21 | 1.105 |
| C3-H22 | 1.091 |
| C5-H23 | 1.097 |
| N7-H24 | 1.006 |
| C8-H25 | 1.075 |
| C10-H26 | 1.081 |
| C11-H27 | 1.081 |
| C12-H28 | 1.081 |
| C13-H29 | 1.083 |
| C15-H30 | 1.096 |
| C16-H31 | 1.091 |
| C16-H32 | 1.097 |
| C17-H33 | 1.094 |
| C17-H34 | 1.091 |
| C18-H35 | 1.094 |
| C18-H36 | 1.091 |
| C19-H37 | 1.094 |
| C19-H38 | 1.091 |
| C20-H39 | 1.097 |
| C20-H40 | 1.091 |

| angle | value (degrees) |
| --- | --- |
| O1-C2-C3 | 125.8 |
| C2-C3-Cl4 | 110.8 |
| C2-C3-C5 | 109.5 |
| Cl4-C3-C5 | 113.0 |
| C3-C5-C6 | 111.5 |
| C3-C5-C15 | 113.7 |
| C6-C5-C15 | 113.3 |
| C5-C6-N7 | 123.4 |
| C5-C6-C14 | 130.2 |
| N7-C6-C14 | 106.4 |
| C6-N7-C8 | 111.9 |
| N7-C8-C9 | 107.1 |
| C8-C9-C10 | 133.1 |
| C8-C9-C14 | 107.0 |